Molecules relaxed and distorted: calculated positions (Å); atoms in the order of the SMILES, hydrogens last

CS(=O)(=O)[C@H]1C[C@H]1/C=C\CCO

0.614 eV higher:
C1: at (-1.741, 1.311, 2.708)
S2: at (-1.768, 0.935, 0.994)
O3: at (-2.976, 1.503, 0.428)
O4: at (-1.541, -0.472, 0.842)
C5: at (-0.362, 1.770, 0.363)
C6: at (0.997, 1.159, 0.415)
C7: at (0.292, 1.367, -0.899)
C8: at (-0.276, 0.272, -1.766)
C9: at (0.233, -0.872, -2.025)
C10: at (1.576, -1.447, -1.549)
C11: at (1.361, -2.615, -0.584)
O12: at (0.846, -2.122, 0.667)
H13: at (-1.827, 2.437, 2.858)
H14: at (-0.803, 0.907, 3.117)
H15: at (-2.587, 0.812, 3.134)
H16: at (-0.484, 2.842, 0.582)
H17: at (0.991, 0.117, 0.784)
H18: at (1.777, 1.745, 0.626)
H19: at (0.607, 2.158, -1.447)
H20: at (-1.253, 0.502, -2.180)
H21: at (-0.308, -1.589, -2.687)
H22: at (2.162, -0.705, -1.115)
H23: at (2.121, -1.855, -2.388)
H24: at (0.757, -3.376, -1.019)
H25: at (2.318, -3.075, -0.320)
H26: at (-0.053, -1.797, 0.499)

Relaxed:
C1: at (-1.750, 1.322, 2.712)
S2: at (-1.776, 0.936, 0.989)
O3: at (-2.954, 1.520, 0.417)
O4: at (-1.558, -0.480, 0.864)
C5: at (-0.381, 1.798, 0.375)
C6: at (0.971, 1.141, 0.398)
C7: at (0.279, 1.350, -0.914)
C8: at (-0.292, 0.260, -1.750)
C9: at (0.274, -0.911, -2.048)
C10: at (1.577, -1.456, -1.556)
C11: at (1.361, -2.595, -0.561)
O12: at (0.801, -2.159, 0.660)
H13: at (-1.835, 2.398, 2.837)
H14: at (-0.831, 0.938, 3.146)
H15: at (-2.615, 0.822, 3.141)
H16: at (-0.471, 2.862, 0.550)
H17: at (1.009, 0.130, 0.779)
H18: at (1.815, 1.770, 0.641)
H19: at (0.628, 2.200, -1.489)
H20: at (-1.263, 0.480, -2.182)
H21: at (-0.294, -1.578, -2.688)
H22: at (2.186, -0.682, -1.091)
H23: at (2.141, -1.853, -2.405)
H24: at (0.739, -3.370, -1.021)
H25: at (2.318, -3.047, -0.306)
H26: at (-0.079, -1.794, 0.503)

CC(=O)[C@H]1C[C@H]1/C=C\Cc1ccccc1

Relaxed:
C1: at (2.323, 1.175, -0.250)
C2: at (2.314, -0.127, 0.502)
O3: at (2.718, -0.220, 1.644)
C4: at (1.731, -1.289, -0.222)
C5: at (1.884, -2.664, 0.358)
C6: at (0.547, -2.008, 0.445)
C7: at (0.017, -1.527, 1.736)
C8: at (-1.200, -0.996, 1.888)
C9: at (-2.178, -0.768, 0.761)
C10: at (-1.780, 0.393, -0.122)
C11: at (-1.688, 1.683, 0.407)
C12: at (-1.321, 2.757, -0.395)
C13: at (-1.031, 2.557, -1.743)
C14: at (-1.114, 1.278, -2.278)
C15: at (-1.487, 0.206, -1.470)
H16: at (1.299, 1.446, -0.511)
H17: at (2.771, 1.953, 0.360)
H18: at (2.877, 1.064, -1.183)
H19: at (1.654, -1.186, -1.295)
H20: at (2.013, -3.485, -0.329)
H21: at (2.455, -2.709, 1.275)
H22: at (-0.196, -2.334, -0.271)
H23: at (0.674, -1.595, 2.593)
H24: at (-1.496, -0.669, 2.877)
H25: at (-2.266, -1.664, 0.146)
H26: at (-3.169, -0.579, 1.177)
H27: at (-1.907, 1.847, 1.454)
H28: at (-1.259, 3.748, 0.030)
H29: at (-0.744, 3.391, -2.367)
H30: at (-0.891, 1.110, -3.323)
H31: at (-1.552, -0.788, -1.893)

0.615 eV higher:
C1: at (2.323, 1.175, -0.250)
C2: at (2.314, -0.127, 0.502)
O3: at (2.718, -0.220, 1.644)
C4: at (1.731, -1.289, -0.222)
C5: at (1.884, -2.664, 0.358)
C6: at (0.458, -2.047, 0.359)
C7: at (0.017, -1.527, 1.736)
C8: at (-1.200, -0.996, 1.888)
C9: at (-2.178, -0.768, 0.761)
C10: at (-1.780, 0.393, -0.122)
C11: at (-1.688, 1.683, 0.407)
C12: at (-1.321, 2.757, -0.395)
C13: at (-1.031, 2.557, -1.743)
C14: at (-1.114, 1.278, -2.278)
C15: at (-1.487, 0.206, -1.470)
H16: at (1.299, 1.446, -0.511)
H17: at (2.771, 1.953, 0.360)
H18: at (2.877, 1.064, -1.183)
H19: at (1.654, -1.186, -1.295)
H20: at (2.013, -3.485, -0.329)
H21: at (2.455, -2.709, 1.275)
H22: at (-0.196, -2.334, -0.271)
H23: at (0.674, -1.595, 2.593)
H24: at (-1.496, -0.669, 2.877)
H25: at (-2.266, -1.664, 0.146)
H26: at (-3.169, -0.579, 1.177)
H27: at (-1.907, 1.847, 1.454)
H28: at (-1.259, 3.748, 0.030)
H29: at (-0.744, 3.391, -2.367)
H30: at (-0.891, 1.110, -3.323)
H31: at (-1.552, -0.788, -1.893)

F[C@@H]1CC[C@@H](c2ccc(Cl)cc2)CC1

0.509 eV higher:
F1: at (-2.085, -2.158, -3.279)
C2: at (-1.372, -1.821, -2.134)
C3: at (-2.258, -0.969, -1.273)
C4: at (-1.500, -0.541, -0.008)
C5: at (-0.304, 0.244, -0.408)
C6: at (0.521, 0.791, 0.758)
C7: at (0.693, 2.161, 0.988)
C8: at (1.428, 2.622, 2.105)
C9: at (1.935, 1.714, 2.984)
Cl10: at (2.811, 2.296, 4.362)
C11: at (1.771, 0.331, 2.877)
C12: at (1.065, -0.107, 1.739)
C13: at (0.597, -0.600, -1.320)
C14: at (-0.137, -1.074, -2.510)
H15: at (-1.078, -2.746, -1.570)
H16: at (-2.599, -0.108, -1.819)
H17: at (-3.127, -1.571, -0.944)
H18: at (-1.248, -1.385, 0.607)
H19: at (-2.133, 0.103, 0.624)
H20: at (-0.571, 1.135, -0.965)
H21: at (0.326, 2.848, 0.299)
H22: at (1.529, 3.699, 2.277)
H23: at (2.179, -0.319, 3.539)
H24: at (0.947, -1.177, 1.620)
H25: at (1.498, -0.031, -1.579)
H26: at (1.018, -1.424, -0.750)
H27: at (0.510, -1.708, -3.169)
H28: at (-0.422, -0.179, -3.156)

Relaxed:
F1: at (-2.077, -2.200, -3.260)
C2: at (-1.367, -1.821, -2.121)
C3: at (-2.263, -0.987, -1.234)
C4: at (-1.498, -0.509, -0.003)
C5: at (-0.239, 0.270, -0.399)
C6: at (0.517, 0.775, 0.803)
C7: at (0.696, 2.141, 1.008)
C8: at (1.397, 2.625, 2.109)
C9: at (1.925, 1.723, 3.019)
Cl10: at (2.799, 2.309, 4.395)
C11: at (1.761, 0.355, 2.845)
C12: at (1.060, -0.108, 1.739)
C13: at (0.642, -0.590, -1.310)
C14: at (-0.128, -1.064, -2.539)
H15: at (-1.087, -2.746, -1.608)
H16: at (-2.613, -0.128, -1.813)
H17: at (-3.139, -1.569, -0.947)
H18: at (-1.207, -1.370, 0.605)
H19: at (-2.138, 0.114, 0.621)
H20: at (-0.559, 1.144, -0.976)
H21: at (0.283, 2.844, 0.297)
H22: at (1.532, 3.686, 2.260)
H23: at (2.180, -0.332, 3.566)
H24: at (0.938, -1.175, 1.611)
H25: at (1.525, -0.025, -1.612)
H26: at (1.001, -1.455, -0.745)
H27: at (0.496, -1.698, -3.169)
H28: at (-0.438, -0.205, -3.140)

O=CC#CCc1ccc([N+](=O)[O-])cc1

8.309 eV higher:
O1: at (0.426, -0.511, 5.644)
C2: at (0.051, -0.796, 4.645)
C3: at (0.462, -0.014, 3.361)
C4: at (0.541, 0.690, 2.352)
C5: at (0.983, 1.478, 1.177)
C6: at (0.327, 0.651, -0.062)
C7: at (1.215, -0.233, -0.887)
C8: at (0.845, -0.760, -1.802)
C9: at (-0.735, -0.474, -2.294)
N10: at (-1.001, -1.322, -3.470)
O11: at (-0.337, -1.970, -4.152)
O12: at (-2.186, -0.908, -4.022)
C13: at (-1.337, 0.298, -1.630)
C14: at (-1.005, 0.802, -0.491)
H15: at (-0.302, -1.847, 4.328)
H16: at (1.924, 1.567, 1.095)
H17: at (0.392, 2.445, 1.422)
H18: at (2.279, -0.324, -0.462)
H19: at (1.387, -1.414, -2.470)
H20: at (-2.428, 0.576, -2.013)
H21: at (-1.547, 1.570, -0.022)

Relaxed:
O1: at (0.425, -0.492, 5.667)
C2: at (0.138, -0.823, 4.540)
C3: at (0.406, -0.007, 3.376)
C4: at (0.612, 0.645, 2.379)
C5: at (0.864, 1.437, 1.177)
C6: at (0.369, 0.751, -0.075)
C7: at (1.202, -0.115, -0.779)
C8: at (0.752, -0.759, -1.923)
C9: at (-0.545, -0.519, -2.346)
N10: at (-1.030, -1.188, -3.560)
O11: at (-0.256, -1.936, -4.139)
O12: at (-2.175, -0.955, -3.916)
C13: at (-1.401, 0.334, -1.667)
C14: at (-0.932, 0.968, -0.525)
H15: at (-0.352, -1.784, 4.333)
H16: at (1.936, 1.624, 1.101)
H17: at (0.379, 2.407, 1.289)
H18: at (2.212, -0.288, -0.431)
H19: at (1.383, -1.430, -2.484)
H20: at (-2.402, 0.491, -2.036)
H21: at (-1.584, 1.639, 0.018)

O=C(O)C/C=C/C=C/c1cccs1

0.272 eV higher:
O1: at (-0.241, 2.440, -3.936)
C2: at (-0.040, 3.295, -3.116)
O3: at (0.439, 4.515, -3.438)
C4: at (-0.302, 3.185, -1.636)
C5: at (-0.613, 1.791, -1.205)
C6: at (0.033, 1.166, -0.213)
C7: at (-0.267, -0.182, 0.218)
C8: at (0.472, -0.768, 1.238)
C9: at (0.167, -2.158, 1.668)
C10: at (0.874, -2.824, 2.640)
C11: at (0.403, -4.143, 2.871)
C12: at (-0.656, -4.462, 2.071)
S13: at (-1.085, -3.165, 1.036)
H14: at (0.563, 4.513, -4.394)
H15: at (-1.139, 3.858, -1.427)
H16: at (0.557, 3.590, -1.100)
H17: at (-1.400, 1.276, -1.743)
H18: at (0.835, 1.679, 0.310)
H19: at (-1.077, -0.695, -0.293)
H20: at (1.218, -0.288, 1.696)
H21: at (1.704, -2.373, 3.164)
H22: at (0.828, -4.822, 3.593)
H23: at (-1.208, -5.385, 2.034)

Relaxed:
O1: at (-0.241, 2.440, -3.936)
C2: at (-0.040, 3.295, -3.116)
O3: at (0.439, 4.515, -3.438)
C4: at (-0.302, 3.185, -1.636)
C5: at (-0.613, 1.791, -1.205)
C6: at (0.033, 1.166, -0.213)
C7: at (-0.267, -0.182, 0.218)
C8: at (0.407, -0.810, 1.198)
C9: at (0.167, -2.158, 1.668)
C10: at (0.874, -2.824, 2.640)
C11: at (0.403, -4.143, 2.871)
C12: at (-0.656, -4.462, 2.071)
S13: at (-1.085, -3.165, 1.036)
H14: at (0.563, 4.513, -4.394)
H15: at (-1.139, 3.858, -1.427)
H16: at (0.557, 3.590, -1.100)
H17: at (-1.400, 1.276, -1.743)
H18: at (0.835, 1.679, 0.310)
H19: at (-1.077, -0.695, -0.293)
H20: at (1.218, -0.288, 1.696)
H21: at (1.704, -2.373, 3.164)
H22: at (0.828, -4.822, 3.593)
H23: at (-1.208, -5.385, 2.034)

O=[N+]([O-])C(O)(O)COC(F)(F)F

Relaxed:
O1: at (2.501, 0.598, -0.639)
N2: at (1.728, -0.339, -0.494)
O3: at (1.948, -1.369, 0.100)
C4: at (0.305, -0.194, -1.150)
O5: at (0.274, 1.019, -1.767)
O6: at (0.120, -1.230, -2.022)
C7: at (-0.702, -0.350, -0.033)
O8: at (-0.358, 0.627, 0.944)
C9: at (-1.068, 0.563, 2.083)
F10: at (-0.894, -0.594, 2.723)
F11: at (-2.380, 0.691, 1.863)
F12: at (-0.673, 1.544, 2.868)
H13: at (1.092, 1.484, -1.525)
H14: at (0.437, -0.940, -2.883)
H15: at (-1.689, -0.155, -0.446)
H16: at (-0.639, -1.355, 0.377)

0.982 eV higher:
O1: at (2.541, 0.567, -0.702)
N2: at (1.660, -0.361, -0.495)
O3: at (1.894, -1.350, 0.073)
C4: at (0.309, -0.210, -1.154)
O5: at (0.248, 1.041, -1.772)
O6: at (0.105, -1.284, -2.025)
C7: at (-0.626, -0.327, -0.012)
O8: at (-0.332, 0.580, 0.961)
C9: at (-1.095, 0.551, 2.013)
F10: at (-0.914, -0.643, 2.771)
F11: at (-2.375, 0.684, 1.836)
F12: at (-0.673, 1.598, 2.866)
H13: at (1.057, 1.501, -1.472)
H14: at (0.486, -0.944, -2.824)
H15: at (-1.708, -0.199, -0.476)
H16: at (-0.631, -1.315, 0.388)